# Conformers, computed (gas phase, atoms numbered as in the SMILES, hydrogens last, ±0.004 eV)

## CN(CCN)[C@H]1C[C@H](B(O)O)C[C@H](/C(Br)=N\O)[C@H]1C(F)(F)F

conformer	shape	relative energy (eV)
1	C1-N2-C3-C4 -71°; N2-C3-C4-N5 -56°; C3-C4-N5-H30 -67°; C1-N2-C6-C7 -53°; C7-C8-B9-O10 -170°; N2 on C6 axial; B9 on C8 equatorial; C14 on C13 equatorial; C19 on C18 equatorial	0.000
2	C1-N2-C3-C4 66°; N2-C3-C4-N5 -179°; C3-C4-N5-H30 -60°; C1-N2-C6-C7 49°; C7-C8-B9-O10 155°	0.086
3	C1-N2-C3-C4 -149°; N2-C3-C4-N5 179°; C3-C4-N5-H30 -58°; C1-N2-C6-C7 -49°; C7-C8-B9-O10 -6°; N2 on C6 axial; B9 on C8 equatorial; C14 on C13 equatorial; C19 on C18 equatorial	0.094
4	C1-N2-C3-C4 70°; N2-C3-C4-N5 170°; C3-C4-N5-H30 171°; C1-N2-C6-C7 74°; C7-C8-B9-O10 60°; N2 on C6 axial; B9 on C8 equatorial; C14 on C13 equatorial; C19 on C18 equatorial	0.143

## CN(CCN)[C@H]1C[C@H](B(O)O)C[C@@H](/C(Br)=N\O)[C@H]1C(F)(F)F

conformer	shape	relative energy (eV)
1	C1-N2-C3-C4 164°; N2-C3-C4-N5 -171°; C3-C4-N5-H30 -175°; C1-N2-C6-C7 -47°; C7-C8-B9-O10 -159°; N2 on C6 equatorial; B9 on C8 axial; C14 on C13 equatorial; C19 on C18 axial	0.000
2	C1-N2-C3-C4 87°; N2-C3-C4-N5 -57°; C3-C4-N5-H30 -53°; C1-N2-C6-C7 39°; C7-C8-B9-O10 -160°; N2 on C6 equatorial; B9 on C8 axial; C14 on C13 equatorial; C19 on C18 axial	0.022
3	C1-N2-C3-C4 72°; N2-C3-C4-N5 56°; C3-C4-N5-H30 69°; C1-N2-C6-C7 88°; C7-C8-B9-O10 -151°; N2 on C6 equatorial; B9 on C8 axial; C14 on C13 equatorial; C19 on C18 axial	0.025

## CO[C@H](O)/C=C\S

conformer	shape	relative energy (eV)
1	C1-O2-C3-O4 -65°; O2-C3-O4-H12 -73°; O2-C3-C5-C6 -177°; C5-C6-S7-H15 -15°	0.000
2	C1-O2-C3-O4 68°; O2-C3-O4-H12 60°; O2-C3-C5-C6 -58°; C5-C6-S7-H15 13°	0.024
3	C1-O2-C3-O4 -67°; O2-C3-O4-H12 -70°; O2-C3-C5-C6 -2°; C5-C6-S7-H15 -178°	0.069
4	C1-O2-C3-O4 -65°; O2-C3-O4-H12 -74°; O2-C3-C5-C6 4°; C5-C6-S7-H15 -1°	0.071

15
CO[C@H](O)/C=C\S conformer 1, 0.000 eV
C -1.2377 -1.8268 1.0807
O -1.1671 -0.4430 0.7828
C -0.0618 -0.1191 -0.0036
O 1.1581 -0.3451 0.6774
C -0.2404 1.3038 -0.4340
C 0.5893 1.9580 -1.2527
S 2.0693 1.3768 -1.9824
H -0.3688 -2.1518 1.6512
H -1.3026 -2.4135 0.1607
H -2.1384 -1.9757 1.6669
H -0.0061 -0.7921 -0.8679
H 1.2509 0.3507 1.3350
H -1.1254 1.8042 -0.0667
H 0.3622 2.9741 -1.5447
H 2.2188 0.2995 -1.2026

15
CO[C@H](O)/C=C\S conformer 2, 0.024 eV
C -0.3240 -1.5375 0.8284
O -0.4665 -0.1549 1.1326
C -0.7364 0.6621 0.0144
O -2.0110 0.4073 -0.5147
C 0.2343 0.5134 -1.1198
C 1.5512 0.7106 -1.0137
S 2.4640 1.0930 0.4290
H 0.5899 -1.7198 0.2617
H -1.1814 -1.9020 0.2640
H -0.2696 -2.0528 1.7820
H -0.6828 1.6736 0.4273
H -2.6514 0.5909 0.1765
H -0.1880 0.2673 -2.0838
H 2.1804 0.6364 -1.8900
H 1.4909 0.8124 1.3061

15
CO[C@H](O)/C=C\S conformer 3, 0.069 eV
C -0.7174 1.4861 -1.5068
O -0.3488 0.7337 -0.3638
C 0.0974 -0.5485 -0.6758
O -0.9304 -1.3554 -1.2083
C 0.6822 -1.1643 0.5548
C 0.8259 -0.6153 1.7656
S 0.3944 1.0057 2.2801
H -1.5416 1.0118 -2.0374
H 0.1334 1.5929 -2.1841
H -1.0214 2.4654 -1.1520
H 0.8387 -0.5008 -1.4809
H -1.5427 -1.5401 -0.4898
H 1.0148 -2.1861 0.4271
H 1.2616 -1.2224 2.5463
H 0.8540 0.8373 3.5249

15
CO[C@H](O)/C=C\S conformer 4, 0.071 eV
C 0.5191 0.5037 -2.0366
O 0.5255 0.1022 -0.6753
C -0.7558 0.0946 -0.1149
O -1.3032 1.3930 -0.0475
C -0.7504 -0.5405 1.2408
C 0.2507 -1.0097 1.9963
S 1.9736 -1.1361 1.7472
H -0.0898 -0.1806 -2.6321
H 0.1323 1.5157 -2.1427
H 1.5476 0.4644 -2.3808
H -1.4367 -0.4444 -0.7822
H -0.8535 1.8525 0.6676
H -1.7414 -0.5929 1.6743
H -0.0141 -1.4034 2.9695
H 1.9959 -0.6185 0.5162